Enthalpies of homolysis of CP(C)C(C=O)C=Cc1ccco1, calculated (gas phase, 298.15 K, ±0.02 eV):

bond: radicals formed; enthalpy of homolysis (eV)
C-C: [CH]=CC(C=O)P(C)C + [c]1ccco1; 5.507
C-H: CP(C)C(C=O)C=Cc1[c]cco1 + hydrogen atom ([H]); 5.204
C-H: CP(C)C(C=O)C=Cc1cc[c]o1 + hydrogen atom ([H]); 5.203
C-H: CP(C)C(C=O)C=Cc1c[c]co1 + hydrogen atom ([H]); 5.202
C-H: CP(C)C([C]=Cc1ccco1)C=O + hydrogen atom ([H]); 4.764
C-H: CP(C)C(C=O)C=[C]c1ccco1 + hydrogen atom ([H]); 4.519
C-H: [CH2]P(C)C(C=O)C=Cc1ccco1 + hydrogen atom ([H]); 4.234
C-C: CP(C)[CH]C=O + [CH]=Cc1ccco1; 3.920
C-H: CP(C)C([C]=O)C=Cc1ccco1 + hydrogen atom ([H]); 3.888
C-H: CP(C)[C](C=O)C=Cc1ccco1 + hydrogen atom ([H]); 3.347
C-P: methyl radical ([CH3]) + C[P]C(C=O)C=Cc1ccco1; 3.222
C-C: CP(C)[CH]C=Cc1ccco1 + formyl radical ([CH]=O); 2.706
C-P: C[P]C + O=C[CH]C=Cc1ccco1; 2.125